Bonds broken and formed, computed (gas phase, 298.15 K, bond dissociation enthalpies in kJ/mol, machine-learned potential, ±3 kJ/mol)

O=Cc1nc2ccc([N+](=O)[O-])cc2[nH]1 + hydrogen bromide, Br -> O=CBr + O=[N+]([O-])c1ccc2nc[nH]c2c1: ΔH 26.1 kJ/mol
  broken: C-C in O=Cc1nc2ccc([N+](=O)[O-])cc2[nH]1 431.4, Br-H in hydrogen bromide, Br 364.7
  formed: C-Br in O=CBr 283.1, C-H in O=[N+]([O-])c1ccc2nc[nH]c2c1 486.9